Calculated tautomeric equilibria (isolated molecules, 298.15 K, ±0.02 eV)

{"tautomer_a": "Oc1cc(C2CCC2)ccn1", "tautomer_b": "O=c1cc(C2CCC2)cc[nH]1", "delta_h_a_to_b_ev": 0.011, "delta_g_a_to_b_ev": 0.002}
{"tautomer_a": "Oc1cc(C2CO2)ccn1", "tautomer_b": "O=c1cc(C2CO2)cc[nH]1", "delta_h_a_to_b_ev": 0.017, "delta_g_a_to_b_ev": 0.015}